Vibrations, calculated (isolated molecules, harmonic)

**N#CC[C@H](C=O)C(=O)O, C5H5NO3**

Frequencies (harmonic, cm-1): 52, 61, 91, 133, 209, 257, 298, 357, 415, 560, 568, 613, 669, 736, 792, 882, 966, 1016, 1044, 1121, 1165, 1238, 1264, 1303, 1369, 1405, 1418, 1466, 1780, 1834, 2304, 2983, 3056, 3091, 3142, 3765
Zero-point energy: 62.1 kcal/mol
Entropy at 298.15 K (vibrations below 60 cm^-1 counted as 60): 398.7 J/(mol K)
Rotational constants (GHz): 1.948, 1.401, 0.939

**N#CC[C@H](C=O)CCF, C6H8FNO**

Frequencies (harmonic, cm-1): 27, 70, 84, 126, 164, 236, 274, 288, 368, 373, 474, 563, 671, 792, 857, 890, 959, 969, 980, 1075, 1101, 1118, 1144, 1222, 1247, 1294, 1306, 1333, 1385, 1405, 1419, 1435, 1472, 1483, 1523, 1769, 2298, 3010, 3029, 3040, 3062, 3079, 3089, 3123, 3127
Zero-point energy: 84.0 kcal/mol
Entropy at 298.15 K (vibrations below 60 cm^-1 counted as 60): 410.2 J/(mol K)
Rotational constants (GHz): 2.007, 1.120, 0.754

**N#CC[C@H](C=O)CCc1ccccc1, C12H13NO**

Frequencies (harmonic, cm-1): 30, 47, 60, 84, 115, 147, 191, 212, 238, 318, 343, 366, 376, 412, 485, 502, 532, 588, 628, 646, 712, 752, 766, 784, 861, 876, 886, 934, 959, 966, 973, 989, 1008, 1019, 1046, 1053, 1081, 1119, 1142, 1171, 1177, 1200, 1234, 1240, 1252, 1296, 1324, 1335, 1355, 1377, 1392, 1398, 1417, 1471, 1488, 1492, 1503, 1534, 1633, 1655, 1775, 2297, 2937, 3006, 3038, 3044, 3082, 3085, 3092, 3128, 3166, 3167, 3188, 3198, 3210
Zero-point energy: 139.5 kcal/mol
Entropy at 298.15 K (vibrations below 60 cm^-1 counted as 60): 477.1 J/(mol K)
Rotational constants (GHz): 1.295, 0.454, 0.430

**N#CC[C@H](C=O)CO, C5H7NO2**

Frequencies (harmonic, cm-1): 56, 88, 141, 147, 219, 248, 261, 355, 366, 523, 583, 651, 811, 879, 946, 968, 983, 1072, 1120, 1158, 1197, 1240, 1282, 1301, 1345, 1393, 1420, 1452, 1473, 1531, 1787, 2298, 2935, 3015, 3034, 3070, 3090, 3139, 3864
Zero-point energy: 73.5 kcal/mol
Entropy at 298.15 K (vibrations below 60 cm^-1 counted as 60): 387.0 J/(mol K)
Rotational constants (GHz): 2.934, 1.481, 1.122

**N#CC[C@H](C=O)COC(F)(F)F, C6H6F3NO2**

Frequencies (harmonic, cm-1): 20, 33, 64, 93, 136, 144, 163, 211, 246, 351, 364, 435, 441, 516, 527, 619, 627, 655, 704, 825, 882, 890, 948, 968, 1020, 1083, 1123, 1159, 1203, 1229, 1263, 1270, 1306, 1318, 1344, 1394, 1419, 1439, 1475, 1528, 1790, 2299, 2938, 3033, 3063, 3089, 3122, 3137
Zero-point energy: 77.1 kcal/mol
Entropy at 298.15 K (vibrations below 60 cm^-1 counted as 60): 457.6 J/(mol K)
Rotational constants (GHz): 1.178, 0.618, 0.467

**N#CC[C@H](C=O)Cc1ccc([N+](=O)[O-])cc1, C11H10N2O3**

Frequencies (harmonic, cm-1): 24, 46, 48, 70, 80, 112, 136, 158, 212, 239, 297, 302, 355, 370, 386, 420, 450, 526, 529, 548, 638, 645, 666, 712, 761, 794, 821, 856, 871, 878, 882, 918, 966, 987, 1003, 1034, 1036, 1056, 1117, 1131, 1135, 1196, 1202, 1225, 1240, 1289, 1312, 1336, 1346, 1375, 1387, 1398, 1418, 1451, 1469, 1495, 1537, 1588, 1651, 1656, 1782, 2297, 2922, 3027, 3049, 3079, 3105, 3126, 3181, 3190, 3235, 3236
Zero-point energy: 123.0 kcal/mol
Entropy at 298.15 K (vibrations below 60 cm^-1 counted as 60): 511.1 J/(mol K)
Rotational constants (GHz): 0.920, 0.304, 0.257